A distorted molecule, calculated positions (Å), displacements from the relaxed shape (Å), forces (eV/Å, ±0.009) and work on the way back, half of force times distance (eV). Atoms in the order of the SMILES, hydrogens last

CC(=O)CNC(=O)Nc1ccc([N+](=O)[O-])cc1

{"atoms": ["C", "C", "O", "C", "N", "C", "O", "N", "C", "C", "C", "C", "N", "O", "O", "C", "C", "H", "H", "H", "H", "H", "H", "H", "H", "H", "H", "H"],
 "positions": [[-3.66, 2.661, 3.563], [-2.535, 2.541, 2.543], [-1.808, 3.521, 2.271], [-2.425, 1.211, 1.878], [-1.374, 1.295, 0.878], [-0.75, 0.181, 0.458], [-1.133, -0.964, 0.802], [0.26, 0.427, -0.412], [1.111, -0.489, -1.069], [1.056, -1.944, -0.815], [1.857, -2.76, -1.532], [2.771, -2.236, -2.453], [3.709, -3.138, -3.127], [3.585, -4.336, -2.903], [4.467, -2.671, -3.938], [2.851, -0.878, -2.724], [2.003, -0.02, -1.996], [-3.606, 1.891, 4.251], [-3.505, 3.622, 4.075], [-4.586, 2.66, 3.054], [-3.34, 0.893, 1.514], [-2.072, 0.512, 2.664], [-0.902, 2.223, 0.828], [0.334, 1.364, -0.729], [0.302, -2.244, -0.122], [1.855, -3.811, -1.345], [3.593, -0.507, -3.425], [2.088, 1.089, -2.184]],
 "displacements": [[-0.021, -0.038, -0.008], [0.006, -0.036, -0.012], [0.016, 0.016, 0.023], [-0.052, -0.009, -0.03], [0.015, -0.01, 0.013], [0.019, 0.017, 0.013], [-0.014, -0.02, -0.002], [-0.005, 0.02, 0.029], [0.031, 0.038, 0.013], [0.034, -0.042, 0.022], [-0.019, -0.006, -0.012], [-0.007, 0.002, -0.018], [0.037, 0.008, 0.024], [0.009, 0.006, 0.013], [0.003, -0.016, 0.006], [-0.004, -0.002, -0.034], [0.001, 0.007, 0.014], [0.005, 0.025, -0.02], [0.045, -0.02, -0.024], [0.015, -0.002, -0.005], [-0.001, 0.008, -0.011], [0.008, 0.016, -0.01], [0.016, 0.025, 0.008], [-0.053, 0.005, 0.01], [-0.01, 0.044, 0.004], [0.009, 0.008, 0.003], [0.025, -0.004, -0.018], [0.039, 0.051, 0.014]],
 "forces": [[1.876, 2.189, -0.869], [0.214, 2.569, 0.081], [-1.293, -2.376, 0.392], [3.475, 0.391, 0.864], [-0.193, 1.628, 0.123], [-1.245, -2.732, 0.693], [0.795, 1.969, -0.504], [1.214, -0.823, -0.671], [-0.834, -2.211, 0.892], [-0.824, 3.454, -0.188], [0.945, -0.381, -0.286], [0.205, 0.51, 0.012], [-1.423, -0.652, 0.081], [0.19, -0.068, 0.267], [0.953, 0.593, -0.565], [-0.207, -0.138, 0.668], [0.937, 1.579, -1.096], [-0.082, -1.661, 1.333], [-0.273, -0.358, -0.161], [-1.077, -0.077, -0.471], [-1.758, -0.679, -0.806], [-0.508, 0.091, -0.305], [-0.68, -1.132, 0.151], [0.16, 0.622, -0.23], [-0.08, -0.483, 0.292], [-0.033, -0.466, -0.062], [-0.282, -0.055, 0.162], [-0.171, -1.307, 0.201]],
 "work": [[0.058], [0.046], [0.025], [0.105], [0.009], [0.031], [0.025], [0.021], [0.049], [0.089], [0.006], [0.0], [0.028], [-0.002], [0.005], [0.011], [0.002], [0.034], [0.001], [0.007], [-0.003], [0.0], [0.019], [0.004], [0.01], [0.002], [0.005], [0.035]]}

Sum of the work: 0.620 eV. Energy above the relaxed shape: 0.631 eV